**Conformers (computed, gas phase, atoms numbered as in the SMILES, hydrogens last, ±0.1 kcal/mol)**

**C[C@H](Sc1cncc(S(N)(=O)=O)c1)[C@]12CCCC[C@@H]1CC2**

conformer	shape	energy above the lowest (kcal/mol)
1	C1-C2-S3-C4 66°; C2-S3-C4-C5 -115°; C7-C8-S9-N10 -86°; C8-S9-N10-H28 -113°; C1-C2-C14-C15 -71°; C2 on C14 axial; C21 on C14 equatorial; C20 on C19 equatorial	0.00
2	C1-C2-S3-C4 71°; C2-S3-C4-C5 -174°; C7-C8-S9-N10 85°; C8-S9-N10-H28 -114°; C1-C2-C14-C15 -69°; C2 on C14 axial; C21 on C14 equatorial; C20 on C19 equatorial	0.29
3	C1-C2-S3-C4 66°; C2-S3-C4-C5 66°; C7-C8-S9-N10 -96°; C8-S9-N10-H28 -121°; C1-C2-C14-C15 -71°; C2 on C14 axial; C21 on C14 equatorial; C20 on C19 equatorial	0.51
4	C1-C2-S3-C4 67°; C2-S3-C4-C5 16°; C7-C8-S9-N10 89°; C8-S9-N10-H28 -116°; C1-C2-C14-C15 -68°; C2 on C14 axial; C21 on C14 equatorial; C20 on C19 equatorial	0.94
5	C1-C2-S3-C4 67°; C2-S3-C4-C5 14°; C7-C8-S9-N10 -99°; C8-S9-N10-H28 -122°; C1-C2-C14-C15 -70°; C2 on C14 axial; C21 on C14 equatorial; C20 on C19 equatorial	1.06

**C[C@H](Sc1ncc(CCF)cn1)S(=O)(=O)c1ncns1**

conformer	shape	energy above the lowest (kcal/mol)
1	C1-C2-S3-C4 152°; C2-S3-C4-N5 174°; C6-C7-C8-C9 -93°; C7-C8-C9-F10 -180°; C1-C2-S13-O14 -70°	0.00
2	C1-C2-S3-C4 153°; C2-S3-C4-N5 171°; C6-C7-C8-C9 -122°; C7-C8-C9-F10 -69°; C1-C2-S13-O14 -73°	0.31
3	C1-C2-S3-C4 152°; C2-S3-C4-N5 -11°; C6-C7-C8-C9 -80°; C7-C8-C9-F10 63°; C1-C2-S13-O14 37°	1.22
4	C1-C2-S3-C4 153°; C2-S3-C4-N5 -11°; C6-C7-C8-C9 85°; C7-C8-C9-F10 -180°; C1-C2-S13-O14 37°	1.57
5	C1-C2-S3-C4 152°; C2-S3-C4-N5 -10°; C6-C7-C8-C9 -92°; C7-C8-C9-F10 -180°; C1-C2-S13-O14 37°	1.74